Calculated isomers (isolated molecules, 298.15 K, machine-learned potential, ±0.011 eV)

**C5H6ClF3O**

isomer,relative enthalpy (eV)
FC(F)(F)[C@H](Cl)C[C@H]1CO1,0.053
FC(F)(F)[C@H](Cl)C[C@@H]1CO1,0.000

**C11H10ClNO**

isomer,relative enthalpy (eV)
C=C/C=C(\Cl)C(=O)c1ccc(N)cc1,0.000
C=C/C=C(/Cl)C(=O)c1ccc(N)cc1,0.064

**C13H11BrCl2N2O3**

isomer,relative enthalpy (eV)
CO[C@]1([C@@H](C)Br)C[C@@](Cl)(C(=O)O)c2c1cc(C#N)nc2Cl,0.024
CO[C@]1([C@H](C)Br)C[C@](Cl)(C(=O)O)c2c1cc(C#N)nc2Cl,0.015
CO[C@]1([C@@H](C)Br)C[C@](Cl)(C(=O)O)c2c1cc(C#N)nc2Cl,0.036
CO[C@]1([C@H](C)Br)C[C@@](Cl)(C(=O)O)c2c1cc(C#N)nc2Cl,0.000

**C9H14F3N3O**

isomer,relative enthalpy (eV)
C=C(C(F)(F)F)[C@]1(N)CCC[C@@H](/C=N\O)N1,0.000
C=C(C(F)(F)F)[C@]1(N)CCC[C@H](/C=N/O)N1,0.009
C=C(C(F)(F)F)[C@]1(N)CCC[C@@H](/C=N/O)N1,0.096
C=C(C(F)(F)F)[C@]1(N)CCC[C@H](/C=N\O)N1,0.053